Calculated conformers (gas phase, atoms numbered as in the SMILES, hydrogens last, ±0.1 kcal/mol):

**C=C/C=C/[C@@H](O)F**

conformer: shape | ΔE (kcal/mol)
1: C1-C2-C3-C4 -180°; C3-C4-C5-O6 -121°; C4-C5-O6-H14 46° | 0.00
2: C1-C2-C3-C4 -180°; C3-C4-C5-O6 20°; C4-C5-O6-H14 49° | 0.13
3: C1-C2-C3-C4 179°; C3-C4-C5-O6 127°; C4-C5-O6-H14 -177° | 0.44
4: C1-C2-C3-C4 180°; C3-C4-C5-O6 10°; C4-C5-O6-H14 -172° | 0.58
5: C1-C2-C3-C4 33°; C3-C4-C5-O6 127°; C4-C5-O6-H14 -177° | 3.30

**C=C/C=C\[C@@H](O)F**

1: C1-C2-C3-C4 178°; C3-C4-C5-O6 60°; C4-C5-O6-H14 39° | 0.00
2: C1-C2-C3-C4 -179°; C3-C4-C5-O6 143°; C4-C5-O6-H14 -176° | 0.31
3: C1-C2-C3-C4 179°; C3-C4-C5-O6 -119°; C4-C5-O6-H14 46° | 0.86
4: C1-C2-C3-C4 41°; C3-C4-C5-O6 149°; C4-C5-O6-H14 -172° | 1.92

**C=C/C=C/[C@@H](O)P(C)C**

1: C1-C2-C3-C4 180°; C3-C4-C5-O6 -13°; C4-C5-O6-H16 -55°; C4-C5-P7-C8 -177° | 0.00
2: C1-C2-C3-C4 -180°; C3-C4-C5-O6 140°; C4-C5-O6-H16 167°; C4-C5-P7-C8 -38° | 0.62
3: C1-C2-C3-C4 -180°; C3-C4-C5-O6 -9°; C4-C5-O6-H16 -175°; C4-C5-P7-C8 -173° | 0.69
4: C1-C2-C3-C4 -180°; C3-C4-C5-O6 124°; C4-C5-O6-H16 -51°; C4-C5-P7-C8 -71° | 1.02
5: C1-C2-C3-C4 -180°; C3-C4-C5-O6 -17°; C4-C5-O6-H16 -55°; C4-C5-P7-C8 -55° | 1.63

**C=C/C=C\[C@@H](O)P(C)C**

1: C1-C2-C3-C4 178°; C3-C4-C5-O6 142°; C4-C5-O6-H16 169°; C4-C5-P7-C8 -40° | 0.00
2: C1-C2-C3-C4 177°; C3-C4-C5-O6 135°; C4-C5-O6-H16 -52°; C4-C5-P7-C8 75° | 0.44
3: C1-C2-C3-C4 179°; C3-C4-C5-O6 141°; C4-C5-O6-H16 -56°; C4-C5-P7-C8 -169° | 0.65
4: C1-C2-C3-C4 178°; C3-C4-C5-O6 140°; C4-C5-O6-H16 -55°; C4-C5-P7-C8 59° | 0.96
5: C1-C2-C3-C4 179°; C3-C4-C5-O6 -27°; C4-C5-O6-H16 -52°; C4-C5-P7-C8 -54° | 2.03

**C=C/C=C\[C@@H](O)S(C)(=O)=O**

1: C1-C2-C3-C4 -177°; C3-C4-C5-O6 156°; C4-C5-O6-H17 171°; C4-C5-S7-C8 -48°; hydrogen bond O6-H···O9 2.27 Å | 0.00
2: C1-C2-C3-C4 -177°; C3-C4-C5-O6 -14°; C4-C5-O6-H17 173°; C4-C5-S7-C8 -57°; hydrogen bond O6-H···O9 2.30 Å | 0.90
3: C1-C2-C3-C4 -178°; C3-C4-C5-O6 148°; C4-C5-O6-H17 62°; C4-C5-S7-C8 176° | 1.62
4: C1-C2-C3-C4 44°; C3-C4-C5-O6 135°; C4-C5-O6-H17 172°; C4-C5-S7-C8 -50°; hydrogen bond O6-H···O9 2.27 Å | 1.96
5: C1-C2-C3-C4 179°; C3-C4-C5-O6 73°; C4-C5-O6-H17 51°; C4-C5-S7-C8 177° | 2.31

**C=C/C=C/[C@@H](O)c1ccc(C)cc1**

1: C1-C2-C3-C4 180°; C3-C4-C5-O6 117°; C4-C5-O6-H20 -50°; C4-C5-C7-C8 -112° | 0.00
2: C1-C2-C3-C4 180°; C3-C4-C5-O6 -136°; C4-C5-O6-H20 180°; C4-C5-C7-C8 105° | 0.32
3: C1-C2-C3-C4 180°; C3-C4-C5-O6 122°; C4-C5-O6-H20 169°; C4-C5-C7-C8 105° | 0.50
4: C1-C2-C3-C4 180°; C3-C4-C5-O6 125°; C4-C5-O6-H20 169°; C4-C5-C7-C8 -74° | 0.50
5: C1-C2-C3-C4 -33°; C3-C4-C5-O6 119°; C4-C5-O6-H20 -48°; C4-C5-C7-C8 76° | 2.79